Computed conformers (gas phase, atoms numbered as in the SMILES, hydrogens last, ±0.1 kcal/mol)

C=CC/N=C(\CF)OC:

conformer: shape | ΔE (kcal/mol)
1: C1-C2-C3-N4 -7°; C2-C3-N4-C5 95°; N4-C5-C6-F7 72°; N4-C5-O8-C9 -1° | 0.00
2: C1-C2-C3-N4 0°; C2-C3-N4-C5 151°; N4-C5-C6-F7 52°; N4-C5-O8-C9 3° | 0.05
3: C1-C2-C3-N4 -130°; C2-C3-N4-C5 139°; N4-C5-C6-F7 55°; N4-C5-O8-C9 2° | 0.19
4: C1-C2-C3-N4 129°; C2-C3-N4-C5 -94°; N4-C5-C6-F7 -69°; N4-C5-O8-C9 0° | 0.27
5: C1-C2-C3-N4 -7°; C2-C3-N4-C5 108°; N4-C5-C6-F7 -51°; N4-C5-O8-C9 -2° | 0.48

C=CC/N=C(/COC(F)(F)F)OC:

1: C1-C2-C3-N4 1°; C2-C3-N4-C5 -176°; N4-C5-C6-O7 115°; C5-C6-O7-C8 170°; C6-O7-C8-F9 177° | 0.00
2: C1-C2-C3-N4 130°; C2-C3-N4-C5 -167°; N4-C5-C6-O7 116°; C5-C6-O7-C8 167°; C6-O7-C8-F9 -65° | 0.27
3: C1-C2-C3-N4 -129°; C2-C3-N4-C5 172°; N4-C5-C6-O7 117°; C5-C6-O7-C8 165°; C6-O7-C8-F9 176° | 0.41
4: C1-C2-C3-N4 -1°; C2-C3-N4-C5 179°; N4-C5-C6-O7 123°; C5-C6-O7-C8 -67°; C6-O7-C8-F9 70° | 0.45
5: C1-C2-C3-N4 -123°; C2-C3-N4-C5 90°; N4-C5-C6-O7 115°; C5-C6-O7-C8 167°; C6-O7-C8-F9 176° | 0.53

C=CC/N=C(\COC)OC:

1: C1-C2-C3-N4 124°; C2-C3-N4-C5 -112°; N4-C5-C6-O7 55°; C5-C6-O7-C8 63°; N4-C5-O9-C10 1° | 0.00
2: C1-C2-C3-N4 0°; C2-C3-N4-C5 112°; N4-C5-C6-O7 -55°; C5-C6-O7-C8 -66°; N4-C5-O9-C10 -2° | 0.28
3: C1-C2-C3-N4 -6°; C2-C3-N4-C5 94°; N4-C5-C6-O7 69°; C5-C6-O7-C8 65°; N4-C5-O9-C10 0° | 0.37
4: C1-C2-C3-N4 -130°; C2-C3-N4-C5 141°; N4-C5-C6-O7 53°; C5-C6-O7-C8 64°; N4-C5-O9-C10 3° | 0.65
5: C1-C2-C3-N4 -7°; C2-C3-N4-C5 95°; N4-C5-C6-O7 75°; C5-C6-O7-C8 -180°; N4-C5-O9-C10 -1° | 1.04

C=CC/N=C(/CP(C)C)OC:

1: C1-C2-C3-N4 -1°; C2-C3-N4-C5 178°; N4-C5-C6-P7 97°; C5-C6-P7-C8 -72°; N4-C5-O10-C11 175° | 0.00
2: C1-C2-C3-N4 130°; C2-C3-N4-C5 -175°; N4-C5-C6-P7 98°; C5-C6-P7-C8 -72°; N4-C5-O10-C11 174° | 0.56
3: C1-C2-C3-N4 0°; C2-C3-N4-C5 177°; N4-C5-C6-P7 83°; C5-C6-P7-C8 -68°; N4-C5-O10-C11 169° | 0.75
4: C1-C2-C3-N4 -3°; C2-C3-N4-C5 178°; N4-C5-C6-P7 7°; C5-C6-P7-C8 -175°; N4-C5-O10-C11 -178° | 1.01

CC#CC/C(=N/CBr)OC:

1: C3-C4-C5-N6 -113°; C5-N6-C7-Br8 77°; C4-C5-O9-C10 15° | 0.00
2: C3-C4-C5-N6 108°; C5-N6-C7-Br8 80°; C4-C5-O9-C10 -8° | 0.33
3: C3-C4-C5-N6 109°; C5-N6-C7-Br8 79°; C4-C5-O9-C10 -6° | 0.34
4: C3-C4-C5-N6 111°; C5-N6-C7-Br8 -167°; C4-C5-O9-C10 -13° | 1.59
5: C3-C4-C5-N6 110°; C5-N6-C7-Br8 -178°; C4-C5-O9-C10 -11° | 1.63

CC#CC/C(=N\CBr)OC:

1: C3-C4-C5-N6 76°; C5-N6-C7-Br8 84°; C4-C5-O9-C10 179° | 0.00
2: C3-C4-C5-N6 77°; C5-N6-C7-Br8 83°; C4-C5-O9-C10 179° | 0.00
3: C3-C4-C5-N6 78°; C5-N6-C7-Br8 84°; C4-C5-O9-C10 178° | 0.01
4: C3-C4-C5-N6 -63°; C5-N6-C7-Br8 111°; C4-C5-O9-C10 -179° | 0.91
5: C3-C4-C5-N6 -172°; C5-N6-C7-Br8 82°; C4-C5-O9-C10 -180° | 1.80